Electron affinities of radicals, calculated (isolated molecules, 298.15 K, ±3 kJ/mol):

| radical | anion | electron affinity (kJ/mol) |
| --- | --- | --- |
| O=S(=O)([CH]C1CC1)NCC1CC1 | O=S(=O)([CH-]C1CC1)NCC1CC1 | 184.8 |
| O=S(=O)(CC1CC1)[N]CC1CC1 | O=S(=O)(CC1CC1)[N-]CC1CC1 | 282.4 |
| CCC1=C[N]c2cc(OC)ccc21 | CCc1c[n-]c2cc(OC)ccc12 | 215.1 |
| [CH2]C(=O)NCC(C(=O)NCCO)C(C)(C)C | [CH2-]C(=O)NCC(C(=O)NCCO)C(C)(C)C | 237.8 |
| CC(=O)[N]CC(C(=O)NCCO)C(C)(C)C | CC(=O)[N-]CC(C(=O)NCCO)C(C)(C)C | 332.9 |
| CC(=O)NC[C](C(=O)NCCO)C(C)(C)C | CC(=O)NC[C-](C(=O)NCCO)C(C)(C)C | 213.2 |
| CC(=O)NCC(C(=O)[N]CCO)C(C)(C)C | CC(=O)NCC(C(=O)[N-]CCO)C(C)(C)C | 344.5 |
| CC(=O)NCC(C(=O)NCC[O])C(C)(C)C | CC(=O)NCC(C(=O)NCC[O-])C(C)(C)C | 316.8 |